# Electron affinities of radicals (computed, gas phase, 298.15 K, ±0.02 eV)

radical                     anion                        electron affinity (eV)
C1CSC23C[N]CC2CC3C1         C1CSC23C[N-]CC2CC3C1         0.961
[O]C(=O)CC#CCCl             O=C([O-])CC#CCCl             3.784
O=C(O)[CH]C#CCCl            O=C(O)[CH-]C#CCCl            2.469
CC(C)COC(=O)c1cccc(C[O])c1  CC(C)COC(=O)c1cccc(C[O-])c1  2.340